Reaction enthalpies from bond strengths (computed, gas phase, 298.15 K, bond dissociation enthalpies in kcal/mol, from a machine-learned potential, ±0.5 kcal/mol)

C=C(C)COP(=O)(O)O + OO (hydrogen peroxide) → C=C(C)O + O=P(O)(O)OCO
Broken: C-C in C=C(C)COP(=O)(O)O 99.1, O-O in OO (hydrogen peroxide) 50.1
Formed: C-O in C=C(C)O 109.7, C-O in O=P(O)(O)OCO 102.5
ΔH = 149.2 - 212.2 = -63.0 kcal/mol